# Heats of reaction (computed, isolated molecules, 298.15 K, machine-learned potential, ±0.6 kcal/mol)

reaction	heat of reaction (kcal/mol)
c1coc(C2COCO2)c1 + chlorine, ClCl -> Clc1ccc(C2COCO2)o1 + hydrogen chloride, Cl	-26.6
BrC1=NOCC1 + chlorine, ClCl -> ClC1CC(Br)=NO1 + hydrogen chloride, Cl	-31.6
C#CC1=NOCC1 + chlorine, ClCl -> C#CC1=NOC(Cl)C1 + hydrogen chloride, Cl	-31.8
C#CCC1=NOCC1 + methane, C -> propyne, C#CC + CC1=NOCC1	0.1